## Electron affinities of radicals, calculated (gas phase, 298.15 K, ±0.03 eV)

radical: anion, electron affinity (eV)
CCc1ccc(C[N]CC2CC2OC(=O)c2cn[nH]c2)cc1: CCc1ccc(C[N-]CC2CC2OC(=O)c2cn[nH]c2)cc1, 1.361
CCc1ccc(CNCC2CC2OC(=O)C2=C[N]N=C2)cc1: CCc1ccc(CNCC2CC2OC(=O)c2cn[n-]c2)cc1, 3.644
CCc1ccc(SCOC)c([N]Cc2nnno2)c1: CCc1ccc(SCOC)c([N-]Cc2nnno2)c1, 2.584